**Heats of reaction, calculated (isolated molecules, 298.15 K, ±1.8 to 4 kJ/mol)**

{"reaction": "NC=CC(Cl)C[N+](=O)[O-] -> NC=CC=C[N+](=O)[O-] + Cl", "type": "reverse of the addition of hydrogen chloride to the C=C bond", "delta_h_kj_per_mol": 35.0, "gibbs_energy_of_reaction_kj_per_mol": -8.5, "log10_k": 1.5}
{"reaction": "NC=CC1CC=CCC1[N+](=O)[O-] -> NC=CC=C[N+](=O)[O-] + C=CC=C", "type": "reverse of the Diels-Alder reaction with 1,3-butadiene", "delta_h_kj_per_mol": 151.7, "gibbs_energy_of_reaction_kj_per_mol": 86.8, "log10_k": -15.2}
{"reaction": "NC(Br)C(Br)C=C[N+](=O)[O-] -> NC=CC=C[N+](=O)[O-] + BrBr", "type": "reverse of the addition of bromine to the C=C bond", "delta_h_kj_per_mol": 74.3, "gibbs_energy_of_reaction_kj_per_mol": 25.4, "log10_k": -4.4}
{"reaction": "NC(O)CC=C[N+](=O)[O-] -> NC=CC=C[N+](=O)[O-] + O", "type": "reverse of the addition of water to the C=C bond", "delta_h_kj_per_mol": 15.9, "gibbs_energy_of_reaction_kj_per_mol": -30.8, "log10_k": 5.4}
{"reaction": "NCCC=C[N+](=O)[O-] -> NC=CC=C[N+](=O)[O-] + [H][H]", "type": "reverse of the hydrogenation of the C=C bond", "delta_h_kj_per_mol": 70.5, "gibbs_energy_of_reaction_kj_per_mol": 35.1, "log10_k": -6.1}
{"reaction": "NC1CC=CCC1C=C[N+](=O)[O-] -> NC=CC=C[N+](=O)[O-] + C=CC=C", "type": "reverse of the Diels-Alder reaction with 1,3-butadiene", "delta_h_kj_per_mol": 122.0, "gibbs_energy_of_reaction_kj_per_mol": 61.1, "log10_k": -10.7}
{"reaction": "NC(Br)CC=C[N+](=O)[O-] -> NC=CC=C[N+](=O)[O-] + Br", "type": "reverse of the addition of hydrogen bromide to the C=C bond", "delta_h_kj_per_mol": 40.4, "gibbs_energy_of_reaction_kj_per_mol": -4.8, "log10_k": 0.8}
{"reaction": "NC=CC=CN + 2 O -> NC=CC=C[N+](=O)[O-] + 3 [H][H]", "type": "reverse of the reduction of the nitro group with hydrogen", "delta_h_kj_per_mol": 446.8, "gibbs_energy_of_reaction_kj_per_mol": 428.3, "log10_k": -75.0}
{"reaction": "SC1=CC(Cl)(Cl)C1 + Cl -> SC1=CC(Cl)C1 + ClCl", "type": "reverse of the chlorination of a saturated carbon", "delta_h_kj_per_mol": 117.3, "gibbs_energy_of_reaction_kj_per_mol": 113.3, "log10_k": -19.9}
{"reaction": "SC1CC(Cl)C1 -> SC1=CC(Cl)C1 + [H][H]", "type": "reverse of the hydrogenation of the C=C bond", "delta_h_kj_per_mol": 127.9, "gibbs_energy_of_reaction_kj_per_mol": 89.3, "log10_k": -15.6}
{"reaction": "SC1(Br)CC(Cl)C1Br -> SC1=CC(Cl)C1 + BrBr", "type": "reverse of the addition of bromine to the C=C bond", "delta_h_kj_per_mol": 118.9, "gibbs_energy_of_reaction_kj_per_mol": 68.6, "log10_k": -12.0}
{"reaction": "SC1=CC(Cl)C1Cl + Cl -> SC1=CC(Cl)C1 + ClCl", "type": "reverse of the chlorination of a saturated carbon", "delta_h_kj_per_mol": 126.6, "gibbs_energy_of_reaction_kj_per_mol": 124.8, "log10_k": -21.9}
{"reaction": "SC1CC(Cl)C1Cl -> SC1=CC(Cl)C1 + Cl", "type": "reverse of the addition of hydrogen chloride to the C=C bond", "delta_h_kj_per_mol": 70.0, "gibbs_energy_of_reaction_kj_per_mol": 23.9, "log10_k": -4.2}
{"reaction": "OC1C=C(S)C1 + Cl -> SC1=CC(Cl)C1 + O", "type": "reverse of the exchange of chlorine for hydroxyl", "delta_h_kj_per_mol": -19.1, "gibbs_energy_of_reaction_kj_per_mol": -21.9, "log10_k": 3.8}
{"reaction": "SC1(Cl)CC(Cl)C1 -> SC1=CC(Cl)C1 + Cl", "type": "reverse of the addition of hydrogen chloride to the C=C bond", "delta_h_kj_per_mol": 64.9, "gibbs_energy_of_reaction_kj_per_mol": 16.9, "log10_k": -3.0}
{"reaction": "C=C + CCCC(=S)c1ccc(Cl)cc1 -> C=CCCC(=S)c1ccc(Cl)cc1 + C", "type": "reverse of the exchange of groups with methane", "delta_h_kj_per_mol": -20.7, "gibbs_energy_of_reaction_kj_per_mol": -16.4, "log10_k": 2.9}
{"reaction": "C=CCC + CC(=S)c1ccc(Cl)cc1 -> C=CCCC(=S)c1ccc(Cl)cc1 + C", "type": "reverse of the exchange of groups with methane", "delta_h_kj_per_mol": -10.0, "gibbs_energy_of_reaction_kj_per_mol": 0.2, "log10_k": -0.0}
{"reaction": "S=C(CCC1CC=CCC1)c1ccc(Cl)cc1 -> C=CCCC(=S)c1ccc(Cl)cc1 + C=CC=C", "type": "reverse of the Diels-Alder reaction with 1,3-butadiene", "delta_h_kj_per_mol": 168.5, "gibbs_energy_of_reaction_kj_per_mol": 102.9, "log10_k": -18.0}
{"reaction": "CCCCC(=S)c1ccc(Cl)cc1 -> C=CCCC(=S)c1ccc(Cl)cc1 + [H][H]", "type": "reverse of the hydrogenation of the C=C bond", "delta_h_kj_per_mol": 126.8, "gibbs_energy_of_reaction_kj_per_mol": 90.8, "log10_k": -15.9}
{"reaction": "C=CCCC(=S)c1ccc(Cl)cc1Cl + Cl -> C=CCCC(=S)c1ccc(Cl)cc1 + ClCl", "type": "reverse of the chlorination of the aromatic ring", "delta_h_kj_per_mol": 108.8, "gibbs_energy_of_reaction_kj_per_mol": 105.7, "log10_k": -18.5}
{"reaction": "CC(Br)CCC(=S)c1ccc(Cl)cc1 -> C=CCCC(=S)c1ccc(Cl)cc1 + Br", "type": "reverse of the addition of hydrogen bromide to the C=C bond", "delta_h_kj_per_mol": 87.1, "gibbs_energy_of_reaction_kj_per_mol": 38.6, "log10_k": -6.8}
{"reaction": "CC(O)CCC(=S)c1ccc(Cl)cc1 -> C=CCCC(=S)c1ccc(Cl)cc1 + O", "type": "reverse of the addition of water to the C=C bond", "delta_h_kj_per_mol": 59.6, "gibbs_energy_of_reaction_kj_per_mol": 8.5, "log10_k": -1.5}
{"reaction": "C=CCCC(=S)c1ccc(Cl)c([N+](=O)[O-])c1 + O -> C=CCCC(=S)c1ccc(Cl)cc1 + O[N+](=O)[O-]", "type": "reverse of the nitration of the aromatic ring with nitric acid", "delta_h_kj_per_mol": 96.5, "gibbs_energy_of_reaction_kj_per_mol": 89.1, "log10_k": -15.6}
{"reaction": "O=C(NC(O)S)c1cccc([N+](=O)[O-])c1 + O -> O=C(NC(O)S)c1ccccc1 + O[N+](=O)[O-]", "type": "reverse of the nitration of the aromatic ring with nitric acid", "delta_h_kj_per_mol": 121.9, "gibbs_energy_of_reaction_kj_per_mol": 115.3, "log10_k": -20.2}
{"reaction": "O=C(S)NC(=O)c1ccccc1 + [H][H] -> O=C(NC(O)S)c1ccccc1", "type": "reverse of the loss of hydrogen from the alcohol", "delta_h_kj_per_mol": -24.4, "gibbs_energy_of_reaction_kj_per_mol": 9.8, "log10_k": -1.7}
{"reaction": "O=C(NC(O)S)c1ccccc1Cl + Cl -> O=C(NC(O)S)c1ccccc1 + ClCl", "type": "reverse of the chlorination of the aromatic ring", "delta_h_kj_per_mol": 109.2, "gibbs_energy_of_reaction_kj_per_mol": 103.9, "log10_k": -18.2}
{"reaction": "NC(O)S + O=C(O)c1ccccc1 -> O=C(NC(O)S)c1ccccc1 + O", "type": "reverse of the hydrolysis of the C(=O)-N bond", "delta_h_kj_per_mol": -12.7, "gibbs_energy_of_reaction_kj_per_mol": -6.3, "log10_k": 1.1}
{"reaction": "Cc1ccccc1 + O=CNC(O)S -> O=C(NC(O)S)c1ccccc1 + C", "type": "reverse of the exchange of groups with methane", "delta_h_kj_per_mol": -39.3, "gibbs_energy_of_reaction_kj_per_mol": -26.8, "log10_k": 4.7}
{"reaction": "O=C(NC(O)(S)Cl)c1ccccc1 + Cl -> O=C(NC(O)S)c1ccccc1 + ClCl", "type": "reverse of the chlorination of a saturated carbon", "delta_h_kj_per_mol": 126.0, "gibbs_energy_of_reaction_kj_per_mol": 120.3, "log10_k": -21.1}
{"reaction": "O=C(NC(O)S)c1ccccc1[N+](=O)[O-] + O -> O=C(NC(O)S)c1ccccc1 + O[N+](=O)[O-]", "type": "reverse of the nitration of the aromatic ring with nitric acid", "delta_h_kj_per_mol": 98.2, "gibbs_energy_of_reaction_kj_per_mol": 90.4, "log10_k": -15.8}
{"reaction": "O=C(NC(O)S)c1ccc(Cl)cc1 + Cl -> O=C(NC(O)S)c1ccccc1 + ClCl", "type": "reverse of the chlorination of the aromatic ring", "delta_h_kj_per_mol": 120.7, "gibbs_energy_of_reaction_kj_per_mol": 118.1, "log10_k": -20.7}
{"reaction": "CSCOc1cc(S)cc(Cl)c1 + Cl -> CSCOc1cccc(S)c1 + ClCl", "type": "reverse of the chlorination of the aromatic ring", "delta_h_kj_per_mol": 122.1, "gibbs_energy_of_reaction_kj_per_mol": 119.9, "log10_k": -21.0}
{"reaction": "Sc1cccc(OCSCCl)c1 + Cl -> CSCOc1cccc(S)c1 + ClCl", "type": "reverse of the chlorination of a saturated carbon", "delta_h_kj_per_mol": 114.6, "gibbs_energy_of_reaction_kj_per_mol": 110.3, "log10_k": -19.3}
{"reaction": "CSC(Cl)Oc1cccc(S)c1 + Cl -> CSCOc1cccc(S)c1 + ClCl", "type": "reverse of the chlorination of a saturated carbon", "delta_h_kj_per_mol": 120.1, "gibbs_energy_of_reaction_kj_per_mol": 117.2, "log10_k": -20.5}
{"reaction": "CSCOc1ccc([N+](=O)[O-])c(S)c1 + O -> CSCOc1cccc(S)c1 + O[N+](=O)[O-]", "type": "reverse of the nitration of the aromatic ring with nitric acid", "delta_h_kj_per_mol": 119.0, "gibbs_energy_of_reaction_kj_per_mol": 109.9, "log10_k": -19.3}
{"reaction": "CSCOc1cccc(S)c1Cl + Cl -> CSCOc1cccc(S)c1 + ClCl", "type": "reverse of the chlorination of the aromatic ring", "delta_h_kj_per_mol": 112.5, "gibbs_energy_of_reaction_kj_per_mol": 108.8, "log10_k": -19.1}
{"reaction": "CS(=O)COc1cccc(S)c1 + O -> CSCOc1cccc(S)c1 + OO", "type": "reverse of the oxidation of the sulfur atom with hydrogen peroxide", "delta_h_kj_per_mol": 209.3, "gibbs_energy_of_reaction_kj_per_mol": 200.5, "log10_k": -35.1}
{"reaction": "CSCOc1cccc(S)c1[N+](=O)[O-] + O -> CSCOc1cccc(S)c1 + O[N+](=O)[O-]", "type": "reverse of the nitration of the aromatic ring with nitric acid", "delta_h_kj_per_mol": 104.8, "gibbs_energy_of_reaction_kj_per_mol": 95.8, "log10_k": -16.8}
{"reaction": "Clc1ccc(CC(Cl)c2ccccc2)cc1 -> Clc1ccc(C=Cc2ccccc2)cc1 + Cl", "type": "reverse of the addition of hydrogen chloride to the C=C bond", "delta_h_kj_per_mol": 43.5, "gibbs_energy_of_reaction_kj_per_mol": -4.0, "log10_k": 0.7}
{"reaction": "Clc1ccc(C2CC=CCC2c2ccccc2)cc1 -> Clc1ccc(C=Cc2ccccc2)cc1 + C=CC=C", "type": "reverse of the Diels-Alder reaction with 1,3-butadiene", "delta_h_kj_per_mol": 146.1, "gibbs_energy_of_reaction_kj_per_mol": 81.2, "log10_k": -14.2}
{"reaction": "Clc1ccc(CC(Br)c2ccccc2)cc1 -> Clc1ccc(C=Cc2ccccc2)cc1 + Br", "type": "reverse of the addition of hydrogen bromide to the C=C bond", "delta_h_kj_per_mol": 52.6, "gibbs_energy_of_reaction_kj_per_mol": 4.7, "log10_k": -0.8}
{"reaction": "C=Cc1ccccc1 + Cc1ccc(Cl)cc1 -> Clc1ccc(C=Cc2ccccc2)cc1 + C", "type": "reverse of the exchange of groups with methane", "delta_h_kj_per_mol": -31.9, "gibbs_energy_of_reaction_kj_per_mol": -19.2, "log10_k": 3.4}
{"reaction": "C=Cc1ccc(Cl)cc1 + Cc1ccccc1 -> Clc1ccc(C=Cc2ccccc2)cc1 + C", "type": "reverse of the exchange of groups with methane", "delta_h_kj_per_mol": -32.1, "gibbs_energy_of_reaction_kj_per_mol": -19.6, "log10_k": 3.4}
{"reaction": "Clc1ccc(C(Br)C(Br)c2ccccc2)cc1 -> Clc1ccc(C=Cc2ccccc2)cc1 + BrBr", "type": "reverse of the addition of bromine to the C=C bond", "delta_h_kj_per_mol": 93.6, "gibbs_energy_of_reaction_kj_per_mol": 42.2, "log10_k": -7.4}
{"reaction": "Clc1ccc(C(Cl)Cc2ccccc2)cc1 -> Clc1ccc(C=Cc2ccccc2)cc1 + Cl", "type": "reverse of the addition of hydrogen chloride to the C=C bond", "delta_h_kj_per_mol": 43.3, "gibbs_energy_of_reaction_kj_per_mol": -4.3, "log10_k": 0.8}
{"reaction": "Clc1ccc(C=Cc2ccccc2Cl)cc1 + Cl -> Clc1ccc(C=Cc2ccccc2)cc1 + ClCl", "type": "reverse of the chlorination of the aromatic ring", "delta_h_kj_per_mol": 121.4, "gibbs_energy_of_reaction_kj_per_mol": 117.3, "log10_k": -20.6}
{"reaction": "O=C(O)C(O)c1ccccc1 + OCCO -> O=C(OCCO)C(O)c1ccccc1 + O", "type": "reverse of the hydrolysis of the C(=O)-O bond", "delta_h_kj_per_mol": -23.0, "gibbs_energy_of_reaction_kj_per_mol": -13.8, "log10_k": 2.4}
{"reaction": "O=C(OCCO)C(O)c1cccc(Cl)c1 + Cl -> O=C(OCCO)C(O)c1ccccc1 + ClCl", "type": "reverse of the chlorination of the aromatic ring", "delta_h_kj_per_mol": 119.9, "gibbs_energy_of_reaction_kj_per_mol": 117.6, "log10_k": -20.6}
{"reaction": "O=C(OCCO)C(O)c1ccc(Cl)cc1 + Cl -> O=C(OCCO)C(O)c1ccccc1 + ClCl", "type": "reverse of the chlorination of the aromatic ring", "delta_h_kj_per_mol": 121.2, "gibbs_energy_of_reaction_kj_per_mol": 118.7, "log10_k": -20.8}
{"reaction": "CC(O)c1ccccc1 + O=COCCO -> O=C(OCCO)C(O)c1ccccc1 + C", "type": "reverse of the exchange of groups with methane", "delta_h_kj_per_mol": -39.3, "gibbs_energy_of_reaction_kj_per_mol": -27.6, "log10_k": 4.8}
{"reaction": "O=C(OC(Cl)CO)C(O)c1ccccc1 + Cl -> O=C(OCCO)C(O)c1ccccc1 + ClCl", "type": "reverse of the chlorination of a saturated carbon", "delta_h_kj_per_mol": 118.9, "gibbs_energy_of_reaction_kj_per_mol": 117.0, "log10_k": -20.5}
{"reaction": "O=C(OCCO)C(O)c1cccc([N+](=O)[O-])c1 + O -> O=C(OCCO)C(O)c1ccccc1 + O[N+](=O)[O-]", "type": "reverse of the nitration of the aromatic ring with nitric acid", "delta_h_kj_per_mol": 122.9, "gibbs_energy_of_reaction_kj_per_mol": 116.4, "log10_k": -20.4}
{"reaction": "O=C(OCCO)C(O)(Cl)c1ccccc1 + Cl -> O=C(OCCO)C(O)c1ccccc1 + ClCl", "type": "reverse of the chlorination of a saturated carbon", "delta_h_kj_per_mol": 122.2, "gibbs_energy_of_reaction_kj_per_mol": 119.0, "log10_k": -20.9}
{"reaction": "O=C(OCCO)C(O)c1ccccc1[N+](=O)[O-] + O -> O=C(OCCO)C(O)c1ccccc1 + O[N+](=O)[O-]", "type": "reverse of the nitration of the aromatic ring with nitric acid", "delta_h_kj_per_mol": 107.7, "gibbs_energy_of_reaction_kj_per_mol": 98.9, "log10_k": -17.3}
{"reaction": "O=S(CCl)CN=C=S + Cl -> CS(=O)CN=C=S + ClCl", "type": "reverse of the chlorination of a saturated carbon", "delta_h_kj_per_mol": 104.8, "gibbs_energy_of_reaction_kj_per_mol": 101.5, "log10_k": -17.8}
{"reaction": "CS(=O)C(Cl)N=C=S + Cl -> CS(=O)CN=C=S + ClCl", "type": "reverse of the chlorination of a saturated carbon", "delta_h_kj_per_mol": 108.0, "gibbs_energy_of_reaction_kj_per_mol": 105.5, "log10_k": -18.5}